**Acidities of CC#CCC(CO)c1ccc(F)cc1, computed (gas phase, 298.15 K, machine-learned potential, ±0.03 eV)**

| ion formed | atom | deprotonation enthalpy (eV) |
| --- | --- | --- |
| CC#CCC(C[O-])c1ccc(F)cc1 | O | 15.782 |